Relaxed molecules, calculated positions (Å). Atoms in the order of the SMILES, hydrogens last

atom x y z
C1 -1.173 0.300 -3.480
C2 -1.712 0.425 -2.269
C3 -1.187 -0.252 -1.033
C4 -2.178 -1.341 -0.670
O5 -2.880 -1.330 0.312
C6 -0.964 0.733 0.106
C7 -0.245 0.118 1.322
C8 1.067 -0.410 0.941
C9 2.143 -0.836 0.600
C10 3.447 -1.360 0.202
C11 -0.172 1.136 2.430
C12 0.940 1.605 2.988
H13 -1.594 0.806 -4.338
H14 -0.290 -0.304 -3.641
H15 -2.596 1.039 -2.134
H16 -0.248 -0.753 -1.290
H17 -2.250 -2.163 -1.404
H18 -1.927 1.123 0.437
H19 -0.369 1.571 -0.260
H20 -0.860 -0.713 1.678
H21 3.664 -2.291 0.722
H22 4.237 -0.648 0.436
H23 3.477 -1.555 -0.869
H24 -1.138 1.501 2.764
H25 1.913 1.253 2.673
H26 0.897 2.345 3.773

Bonds of each atom but hydrogen, with their lengths:
C1: C2 1.331, H13 1.081, H14 1.082
C2: C1 1.331, C3 1.504, H15 1.085
C3: C2 1.504, C4 1.516, C6 1.522, H16 1.095
C4: C3 1.516, O5 1.207, H17 1.104
O5: C4 1.207
C6: C3 1.522, C7 1.541, H18 1.090, H19 1.091
C7: C6 1.541, C8 1.465, C11 1.506, H20 1.093
C8: C7 1.465, C9 1.206
C9: C8 1.206, C10 1.461
C10: C9 1.461, H21 1.088, H22 1.089, H23 1.089
C11: C7 1.506, C12 1.330, H24 1.085
C12: C11 1.330, H25 1.082, H26 1.080

Double bonds: C1=C2, C4=O5, C11=C12
Triple bond: C8#C9

SMILES: C=C[C@H](C=O)C[C@@H](C#CC)C=C

---

atom x y z
N1 -4.521 1.757 -1.052
C2 -3.483 1.637 -0.557
C3 -2.180 1.488 0.061
N4 -1.882 2.369 1.011
C5 -0.672 2.208 1.559
C6 0.199 1.209 1.172
C7 -0.226 0.339 0.164
C8 0.592 -0.756 -0.330
C9 1.850 -1.138 0.073
C10 2.332 -2.260 -0.642
C11 1.427 -2.702 -1.571
S12 -0.001 -1.771 -1.585
N13 -1.435 0.486 -0.397
H14 -0.403 2.912 2.336
H15 1.169 1.109 1.634
H16 2.408 -0.639 0.850
H17 3.294 -2.717 -0.479
H18 1.534 -3.532 -2.250

Bonds of each atom but hydrogen, with their lengths:
N1: C2 1.156
C2: N1 1.156, C3 1.450
C3: C2 1.450, N4 1.329, N13 1.330
N4: C3 1.329, C5 1.338
C5: N4 1.338, C6 1.381, H14 1.082
C6: C5 1.381, C7 1.398, H15 1.079
C7: C6 1.398, C8 1.453, N13 1.341
C8: C7 1.453, C9 1.375, S12 1.720
C9: C8 1.375, C10 1.415, H16 1.079
C10: C9 1.415, C11 1.370, H17 1.077
C11: C10 1.370, S12 1.705, H18 1.078
S12: C8 1.720, C11 1.705
N13: C3 1.330, C7 1.341

Triple bond: N1#C2
Aromatic bonds: C3:N4, C3:N13, N4:C5, C5:C6, C6:C7, C7:N13, C8:C9, C8:S12, C9:C10, C10:C11, C11:S12

SMILES: N#Cc1nccc(-c2cccs2)n1

---

atom x y z
C1 2.633 -0.395 1.000
C2 2.176 0.495 0.122
C3 0.831 0.382 -0.541
C4 0.972 0.322 -1.996
C5 1.127 0.260 -3.190
C6 1.302 0.194 -4.637
O7 0.015 1.510 -0.237
C8 -0.435 1.528 1.115
C9 -1.430 0.453 1.411
C10 -1.164 -0.491 2.320
O11 -1.949 -1.516 2.712
C12 -3.211 -1.599 2.075
H13 2.046 -1.264 1.270
H14 3.605 -0.289 1.459
H15 2.760 1.366 -0.151
H16 0.340 -0.532 -0.190
H17 2.355 0.267 -4.903
H18 0.772 1.012 -5.122
H19 0.914 -0.743 -5.031
H20 0.413 1.455 1.804
H21 -0.882 2.514 1.233
H22 -2.357 0.466 0.855
H23 -0.226 -0.500 2.861
H24 -3.712 -2.460 2.503
H25 -3.093 -1.737 0.999
H26 -3.797 -0.698 2.260

Bonds of each atom but hydrogen, with their lengths:
C1: C2 1.331, H13 1.083, H14 1.080
C2: C1 1.331, C3 1.504, H15 1.084
C3: C2 1.504, C4 1.463, O7 1.425, H16 1.095
C4: C3 1.463, C5 1.206
C5: C4 1.206, C6 1.459
C6: C5 1.459, H17 1.089, H18 1.089, H19 1.088
O7: C3 1.425, C8 1.425
C8: O7 1.425, C9 1.494, H20 1.095, H21 1.089
C9: C8 1.494, C10 1.337, H22 1.081
C10: C9 1.337, O11 1.349, H23 1.083
O11: C10 1.349, C12 1.416
C12: O11 1.416, H24 1.084, H25 1.091, H26 1.091

Double bonds: C1=C2, C9=C10
Triple bond: C4#C5

SMILES: C=C[C@H](C#CC)OC/C=C/OC

---

atom x y z
C1 0.289 0.365 -3.020
N2 0.043 0.181 -1.600
C3 -1.158 -0.437 -1.296
C4 -1.699 -0.774 -0.105
C5 -1.267 -0.514 1.246
C6 -1.674 -1.056 2.432
C7 -0.955 -0.378 3.464
C8 -0.168 0.529 2.839
O9 -0.346 0.468 1.490
C10 1.242 -0.163 -0.851
C11 1.962 1.093 -0.405
Cl12 3.413 0.657 0.543
H13 0.542 -0.579 -3.518
H14 1.116 1.057 -3.161
H15 -0.589 0.793 -3.496
H16 -1.760 -0.655 -2.171
H17 -2.641 -1.301 -0.165
H18 -2.396 -1.846 2.545
H19 -1.013 -0.545 4.525
H20 0.545 1.255 3.185
H21 0.980 -0.760 0.015
H22 1.910 -0.765 -1.479
H23 2.305 1.686 -1.247
H24 1.321 1.690 0.231

Bonds of each atom but hydrogen, with their lengths:
C1: N2 1.453, H13 1.097, H14 1.088, H15 1.087
N2: C1 1.453, C3 1.384, C10 1.455
C3: N2 1.384, C4 1.351, H16 1.084
C4: C3 1.351, C5 1.442, H17 1.081
C5: C4 1.442, C6 1.366, O9 1.368
C6: C5 1.366, C7 1.429, H18 1.076
C7: C6 1.429, C8 1.354, H19 1.076
C8: C7 1.354, O9 1.362, H20 1.075
O9: C5 1.368, C8 1.362
C10: N2 1.455, C11 1.515, H21 1.084, H22 1.097
C11: C10 1.515, Cl12 1.787, H23 1.085, H24 1.082
Cl12: C11 1.787

Double bond: C3=C4
Aromatic bonds: C5:C6, C5:O9, C6:C7, C7:C8, C8:O9

SMILES: CN(/C=C\c1ccco1)CCCl